**Conformers of CC(C)(C)CS(=O)(=O)NCCO, computed (gas phase, atoms numbered as in the SMILES, hydrogens last, machine-learned potential, ±0.004 eV)**

conformer	shape	ΔE (eV)
1	C1-C2-C5-S6 75°; C2-C5-S6-O7 -55°; C5-S6-N9-C10 -155°; S6-N9-C10-C11 -58°; N9-C10-C11-O12 -47°; hydrogen bond O12-H···O7 2.21 Å	0.000
2	C1-C2-C5-S6 -74°; C2-C5-S6-O7 170°; C5-S6-N9-C10 -65°; S6-N9-C10-C11 -170°; N9-C10-C11-O12 -61°	0.022
3	C1-C2-C5-S6 -74°; C2-C5-S6-O7 55°; C5-S6-N9-C10 -103°; S6-N9-C10-C11 82°; N9-C10-C11-O12 56°	0.038
4	C1-C2-C5-S6 -73°; C2-C5-S6-O7 34°; C5-S6-N9-C10 -85°; S6-N9-C10-C11 -83°; N9-C10-C11-O12 82°; hydrogen bond O12-H···O8 1.90 Å	0.043
5	C1-C2-C5-S6 169°; C2-C5-S6-O7 -77°; C5-S6-N9-C10 -65°; S6-N9-C10-C11 -148°; N9-C10-C11-O12 63°	0.057